Calculated effects of one substituent (gas phase, 298.15 K, ±0.5 kcal/mol):

Bond dissociation enthalpy:

substituent	molecule	product	bond dissociation enthalpy (kcal/mol)
carbamoyl	NC(=O)N1CCC(c2ccccc2)CC1=O	NC(=O)N1CC[C](c2ccccc2)CC1=O + [H]	85.5
acetyl	CC(=O)N1CCC(c2ccccc2)CC1=O	CC(=O)N1CC[C](c2ccccc2)CC1=O + [H]	85.5
methoxycarbonyl	COC(=O)N1CCC(c2ccccc2)CC1=O	COC(=O)N1CC[C](c2ccccc2)CC1=O + [H]	85.9
tert-butyl	CC(C)(C)N1CCC(c2ccccc2)CC1=O	CC(C)(C)N1CC[C](c2ccccc2)CC1=O + [H]	85.9
carboxy	O=C(O)N1CCC(c2ccccc2)CC1=O	O=C(O)N1CC[C](c2ccccc2)CC1=O + [H]	86.3
formyl	O=CN1CCC(c2ccccc2)CC1=O	O=CN1CC[C](c2ccccc2)CC1=O + [H]	86.3
isopropyl	CC(C)N1CCC(c2ccccc2)CC1=O	CC(C)N1CC[C](c2ccccc2)CC1=O + [H]	86.4
trifluoromethyl	O=C1CC(c2ccccc2)CCN1C(F)(F)F	O=C1C[C](c2ccccc2)CCN1C(F)(F)F + [H]	87.0
ethynyl	C#CN1CCC(c2ccccc2)CC1=O	C#CN1CC[C](c2ccccc2)CC1=O + [H]	87.2
methyl	CN1CCC(c2ccccc2)CC1=O	CN1CC[C](c2ccccc2)CC1=O + [H]	87.3
H	O=C1CC(c2ccccc2)CCN1	O=C1C[C](c2ccccc2)CCN1 + [H]	87.3
cyano	N#CN1CCC(c2ccccc2)CC1=O	N#CN1CC[C](c2ccccc2)CC1=O + [H]	87.3
aminomethyl	NCN1CCC(c2ccccc2)CC1=O	NCN1CC[C](c2ccccc2)CC1=O + [H]	87.5
methylthio	CSN1CCC(c2ccccc2)CC1=O	CSN1CC[C](c2ccccc2)CC1=O + [H]	87.5
hydroxymethyl	O=C1CC(c2ccccc2)CCN1CO	O=C1C[C](c2ccccc2)CCN1CO + [H]	87.5
cyclopropyl	O=C1CC(c2ccccc2)CCN1C1CC1	O=C1C[C](c2ccccc2)CCN1C1CC1 + [H]	87.6
vinyl	C=CN1CCC(c2ccccc2)CC1=O	C=CN1CC[C](c2ccccc2)CC1=O + [H]	87.7
acetamido	CC(=O)NN1CCC(c2ccccc2)CC1=O	CC(=O)NN1CC[C](c2ccccc2)CC1=O + [H]	87.8
dimethylamino	CN(C)N1CCC(c2ccccc2)CC1=O	CN(C)N1CC[C](c2ccccc2)CC1=O + [H]	87.8
amino	NN1CCC(c2ccccc2)CC1=O	NN1CC[C](c2ccccc2)CC1=O + [H]	87.8
mercapto	O=C1CC(c2ccccc2)CCN1S	O=C1C[C](c2ccccc2)CCN1S + [H]	87.9
ethyl	CCN1CCC(c2ccccc2)CC1=O	CCN1CC[C](c2ccccc2)CC1=O + [H]	88.3
methoxy	CON1CCC(c2ccccc2)CC1=O	CON1CC[C](c2ccccc2)CC1=O + [H]	88.3
hydroxy	O=C1CC(c2ccccc2)CCN1O	O=C1C[C](c2ccccc2)CCN1O + [H]	88.4
acetoxy	CC(=O)ON1CCC(c2ccccc2)CC1=O	CC(=O)ON1CC[C](c2ccccc2)CC1=O + [H]	88.4
fluoro	O=C1CC(c2ccccc2)CCN1F	O=C1C[C](c2ccccc2)CCN1F + [H]	88.6
bromo	O=C1CC(c2ccccc2)CCN1Br	O=C1C[C](c2ccccc2)CCN1Br + [H]	88.6
methylsulfonyl	CS(=O)(=O)N1CCC(c2ccccc2)CC1=O	CS(=O)(=O)N1CC[C](c2ccccc2)CC1=O + [H]	88.6
chloro	O=C1CC(c2ccccc2)CCN1Cl	O=C1C[C](c2ccccc2)CCN1Cl + [H]	88.6
nitro	O=C1CC(c2ccccc2)CCN1[N+](=O)[O-]	O=C1C[C](c2ccccc2)CCN1[N+](=O)[O-] + [H]	88.7

substituent	molecule	product	bond dissociation enthalpy (kcal/mol)
carbamoyl	CSc1ccc(C(N)=O)cn1	CSc1ccc(C(N)=O)[c]n1 + [H]	105.1
dimethylamino	CSc1ccc(N(C)C)cn1	CSc1ccc(N(C)C)[c]n1 + [H]	105.2
tert-butyl	CSc1ccc(C(C)(C)C)cn1	CSc1ccc(C(C)(C)C)[c]n1 + [H]	106.1
methoxy	COc1ccc(SC)nc1	COc1[c]nc(SC)cc1 + [H]	106.3
acetamido	CSc1ccc(NC(C)=O)cn1	CSc1ccc(NC(C)=O)[c]n1 + [H]	106.4
acetyl	CSc1ccc(C(C)=O)cn1	CSc1ccc(C(C)=O)[c]n1 + [H]	106.6
methylthio	CSc1ccc(SC)nc1	CSc1[c]nc(SC)cc1 + [H]	106.6
cyclopropyl	CSc1ccc(C2CC2)cn1	CSc1ccc(C2CC2)[c]n1 + [H]	106.8
hydroxy	CSc1ccc(O)cn1	CSc1ccc(O)[c]n1 + [H]	106.8
isopropyl	CSc1ccc(C(C)C)cn1	CSc1ccc(C(C)C)[c]n1 + [H]	107.0
amino	CSc1ccc(N)cn1	CSc1ccc(N)[c]n1 + [H]	107.0
phenyl	CSc1ccc(-c2ccccc2)cn1	CSc1ccc(-c2ccccc2)[c]n1 + [H]	107.1
vinyl	C=Cc1ccc(SC)nc1	C=Cc1[c]nc(SC)cc1 + [H]	107.1
ethyl	CCc1ccc(SC)nc1	CCc1[c]nc(SC)cc1 + [H]	107.4
aminomethyl	CSc1ccc(CN)cn1	CSc1ccc(CN)[c]n1 + [H]	107.5
methyl	CSc1ccc(C)cn1	CSc1ccc(C)[c]n1 + [H]	107.5
mercapto	CSc1ccc(S)cn1	CSc1ccc(S)[c]n1 + [H]	107.5
benzyl	CSc1ccc(Cc2ccccc2)cn1	CSc1ccc(Cc2ccccc2)[c]n1 + [H]	107.5
hydroxymethyl	CSc1ccc(CO)cn1	CSc1ccc(CO)[c]n1 + [H]	107.6
H	CSc1ccccn1 (2-methylthiopyridine)	CSc1ccc[c]n1 + [H]	107.6
formyl	CSc1ccc(C=O)cn1	CSc1ccc(C=O)[c]n1 + [H]	107.7
methoxycarbonyl	COC(=O)c1ccc(SC)nc1	COC(=O)c1[c]nc(SC)cc1 + [H]	108.5
acetoxy	CSc1ccc(OC(C)=O)cn1	CSc1ccc(OC(C)=O)[c]n1 + [H]	108.5
ethynyl	C#Cc1ccc(SC)nc1	C#Cc1[c]nc(SC)cc1 + [H]	108.6
trifluoromethyl	CSc1ccc(C(F)(F)F)cn1	CSc1ccc(C(F)(F)F)[c]n1 + [H]	108.6
carboxy	CSc1ccc(C(=O)O)cn1	CSc1ccc(C(=O)O)[c]n1 + [H]	108.6
fluoro	CSc1ccc(F)cn1	CSc1ccc(F)[c]n1 + [H]	108.7
bromo	CSc1ccc(Br)cn1	CSc1ccc(Br)[c]n1 + [H]	108.8
methylsulfonyl	CSc1ccc(S(C)(=O)=O)cn1	CSc1ccc(S(C)(=O)=O)[c]n1 + [H]	108.9
cyano	CSc1ccc(C#N)cn1	CSc1ccc(C#N)[c]n1 + [H]	108.9
chloro	CSc1ccc(Cl)cn1	CSc1ccc(Cl)[c]n1 + [H]	108.9
nitro	CSc1ccc([N+](=O)[O-])cn1	CSc1ccc([N+](=O)[O-])[c]n1 + [H]	109.7

Deprotonation enthalpy:

substituent	molecule	product	deprotonation enthalpy (kcal/mol)
nitro	COC(=O)CC(=O)C[N+](=O)[O-]	COC(=O)CC(=O)[CH-][N+](=O)[O-]	326.0
peroxycarboxy	COC(=O)CC(=O)CC(=O)OO	COC(=O)CC(=O)[CH-]C(=O)OO	326.5
carboxy	COC(=O)CC(=O)CC(=O)O	COC(=O)CC(=O)[CH-]C(=O)O	327.5
formyl	COC(=O)CC(=O)CC=O	COC(=O)CC(=O)[CH-]C=O	331.8
cyano	COC(=O)CC(=O)CC#N	COC(=O)CC(=O)[CH-]C#N	332.3
carbamoyl	COC(=O)CC(=O)CC(N)=O	COC(=O)CC(=O)[CH-]C(N)=O	335.5
methylsulfonyl	COC(=O)CC(=O)CS(C)(=O)=O	COC(=O)CC(=O)[CH-]S(C)(=O)=O	335.5
acetyl	COC(=O)CC(=O)CC(C)=O	COC(=O)CC(=O)[CH-]C(C)=O	336.9
methoxycarbonyl	COC(=O)CC(=O)CC(=O)OC	COC(=O)[CH-]C(=O)CC(=O)OC	338.5
methylsulfonyloxy	COC(=O)CC(=O)COS(C)(=O)=O	COC(=O)CC(=O)[CH-]OS(C)(=O)=O	343.9
trifluoromethyl	COC(=O)CC(=O)CC(F)(F)F	COC(=O)CC(=O)[CH-]C(F)(F)F	344.1
phenyl	COC(=O)CC(=O)Cc1ccccc1	COC(=O)CC(=O)[CH-]c1ccccc1	344.9
ethynyl	C#CCC(=O)CC(=O)OC	C#C[CH-]C(=O)CC(=O)OC	345.4
diazomethyl	COC(=O)CC(=O)CC=[N+]=[N-]	COC(=O)CC(=O)[CH-]C=[N+]=[N-]	346.5
acetamido	COC(=O)CC(=O)CNC(C)=O	COC(=O)CC(=O)[CH-]NC(C)=O	346.9
vinyl	C=CCC(=O)CC(=O)OC	C=C[CH-]C(=O)CC(=O)OC	346.9
dimethylphosphino	COC(=O)CC(=O)CP(C)C	COC(=O)CC(=O)[CH-]P(C)C	349.5
bromo	COC(=O)CC(=O)CBr	COC(=O)CC(=O)[CH-]Br	350.6
mercapto	COC(=O)CC(=O)CS	COC(=O)CC(=O)[CH-]S	351.2
methylthio	COC(=O)CC(=O)CSC	COC(=O)CC(=O)[CH-]SC	351.3
chloro	COC(=O)CC(=O)CCl	COC(=O)CC(=O)[CH-]Cl	352.3
hydroxymethyl	COC(=O)CC(=O)CCO	COC(=O)CC(=O)[CH-]CO	353.7
benzyl	COC(=O)CC(=O)CCc1ccccc1	COC(=O)CC(=O)[CH-]Cc1ccccc1	354.1
hydroxy	COC(=O)CC(=O)CO	COC(=O)CC(=O)[CH-]O	355.9
aminomethyl	COC(=O)CC(=O)CCN	COC(=O)CC(=O)[CH-]CN	356.2
acetoxy	COC(=O)CC(=O)COC(C)=O	COC(=O)CC(=O)[CH-]OC(C)=O	356.7
tert-butyl	COC(=O)CC(=O)CC(C)(C)C	COC(=O)CC(=O)[CH-]C(C)(C)C	356.7
cyclopropyl	COC(=O)CC(=O)CC1CC1	COC(=O)CC(=O)[CH-]C1CC1	358.4
fluoro	COC(=O)CC(=O)CF	COC(=O)CC(=O)[CH-]F	358.4
isopropyl	COC(=O)CC(=O)CC(C)C	COC(=O)CC(=O)[CH-]C(C)C	358.8
amino	COC(=O)CC(=O)CN	COC(=O)CC(=O)[CH-]N	358.8
methoxy	COCC(=O)CC(=O)OC	CO[CH-]C(=O)CC(=O)OC	359.5
ethyl	CCCC(=O)CC(=O)OC	CC[CH-]C(=O)CC(=O)OC	359.8
dimethylamino	COC(=O)CC(=O)CN(C)C	COC(=O)CC(=O)[CH-]N(C)C	359.9
methyl	CCC(=O)CC(=O)OC	C[CH-]C(=O)CC(=O)OC	361.1
H	COC(=O)CC(C)=O	[CH2-]C(=O)CC(=O)OC	361.5